# Computed conformers (isolated molecules, atoms numbered as in the SMILES, hydrogens last, ±0.4 kJ/mol)

## CC#CC[C@H](F)[Si](C)(C)C

| conformer | shape | ΔE (kJ/mol) |
| --- | --- | --- |
| 1 | C3-C4-C5-F6 -176°; C4-C5-Si7-C8 -79° | 0.0 |
| 2 | C3-C4-C5-F6 70°; C4-C5-Si7-C8 -43° | 3.1 |
| 3 | C3-C4-C5-F6 -64°; C4-C5-Si7-C8 55° | 5.0 |

## CC(=O)[C@H](C)F

| conformer | shape | ΔE (kJ/mol) |
| --- | --- | --- |
| 1 | C1-C2-C4-C5 112° | 0.0 |
| 2 | C1-C2-C4-C5 -71° | 12.4 |

## CC(=O)[C@H](F)CC(=O)O

| conformer | shape | ΔE (kJ/mol) |
| --- | --- | --- |
| 1 | C1-C2-C4-F5 -7°; C2-C4-C6-C7 59°; C4-C6-C7-O8 -15°; C6-C7-O9-H16 178° | 0.0 |
| 2 | C1-C2-C4-F5 -15°; C2-C4-C6-C7 -164°; C4-C6-C7-O8 23°; C6-C7-O9-H16 -178° | 4.4 |
| 3 | C1-C2-C4-F5 -37°; C2-C4-C6-C7 -74°; C4-C6-C7-O8 -30°; C6-C7-O9-H16 178° | 6.3 |
| 4 | C1-C2-C4-F5 -8°; C2-C4-C6-C7 71°; C4-C6-C7-O8 145°; C6-C7-O9-H16 -178° | 7.0 |

## CC(=O)[C@H](F)CC(N)=O

| conformer | shape | ΔE (kJ/mol) |
| --- | --- | --- |
| 1 | C1-C2-C4-F5 -6°; C2-C4-C6-C7 61°; C4-C6-C7-N8 157°; C6-C7-N8-H16 174° | 0.0 |
| 2 | C1-C2-C4-F5 -39°; C2-C4-C6-C7 -76°; C4-C6-C7-N8 138°; C6-C7-N8-H16 -172° | 3.7 |
| 3 | C1-C2-C4-F5 -17°; C2-C4-C6-C7 -165°; C4-C6-C7-N8 -147°; C6-C7-N8-H16 -179° | 4.3 |
| 4 | C1-C2-C4-F5 -37°; C2-C4-C6-C7 -88°; C4-C6-C7-N8 90°; C6-C7-N8-H16 -172°; hydrogen bond N8-H···O3 2.13 Å | 4.7 |

## CC(=O)[C@H](F)CCc1ccccc1

| conformer | shape | ΔE (kJ/mol) |
| --- | --- | --- |
| 1 | C1-C2-C4-F5 4°; C2-C4-C6-C7 -178°; C4-C6-C7-C8 61°; C6-C7-C8-C9 -102° | 0.0 |
| 2 | C1-C2-C4-F5 -3°; C2-C4-C6-C7 84°; C4-C6-C7-C8 -56°; C6-C7-C8-C9 124° | 0.8 |
| 3 | C1-C2-C4-F5 1°; C2-C4-C6-C7 61°; C4-C6-C7-C8 -180°; C6-C7-C8-C9 -97° | 2.2 |
| 4 | C1-C2-C4-F5 12°; C2-C4-C6-C7 -176°; C4-C6-C7-C8 -178°; C6-C7-C8-C9 -86° | 2.7 |
| 5 | C1-C2-C4-F5 10°; C2-C4-C6-C7 -178°; C4-C6-C7-C8 179°; C6-C7-C8-C9 92° | 2.8 |

## CC(=O)[C@H](F)CN

| conformer | shape | ΔE (kJ/mol) |
| --- | --- | --- |
| 1 | C1-C2-C4-F5 8°; C2-C4-C6-N7 61°; C4-C6-N7-H14 -170° | 0.0 |
| 2 | C1-C2-C4-F5 11°; C2-C4-C6-N7 -179°; C4-C6-N7-H14 -55° | 3.5 |
| 3 | C1-C2-C4-F5 -1°; C2-C4-C6-N7 -175°; C4-C6-N7-H14 -66° | 3.7 |
| 4 | C1-C2-C4-F5 -4°; C2-C4-C6-N7 48°; C4-C6-N7-H14 -90° | 5.5 |
| 5 | C1-C2-C4-F5 15°; C2-C4-C6-N7 -70°; C4-C6-N7-H14 52° | 5.7 |